Computed bond lengths and angles (isolated molecules, atoms numbered as in the SMILES, hydrogens last)

CN(C)c1ncn(C(F)F)n1

| bond | length (Å) |
| --- | --- |
| C1-N2 | 1.449 |
| N2-C3 | 1.451 |
| N2-C4 | 1.367 |
| C4:N5 | 1.373 |
| N5:C6 | 1.310 |
| C6:N7 | 1.346 |
| N7-C8 | 1.416 |
| C8-F9 | 1.350 |
| C8-F10 | 1.346 |
| N7:N11 | 1.369 |
| N11:C4 | 1.326 |
| C1-H12 | 1.087 |
| C1-H13 | 1.096 |
| C1-H14 | 1.086 |
| C3-H15 | 1.088 |
| C3-H16 | 1.096 |
| C3-H17 | 1.084 |
| C6-H18 | 1.076 |
| C8-H19 | 1.085 |

| angle | value (degrees) |
| --- | --- |
| C1-N2-C3 | 115.2 |
| C1-N2-C4 | 115.8 |
| C3-N2-C4 | 116.8 |
| N2-C4-N5 | 122.2 |
| N2-C4-N11 | 122.8 |
| N5-C4-N11 | 114.9 |
| C4-N5-C6 | 102.9 |
| N5-C6-N7 | 110.5 |
| C6-N7-C8 | 129.9 |
| C6-N7-N11 | 110.1 |
| C8-N7-N11 | 119.3 |
| N7-C8-F9 | 111.1 |
| N7-C8-F10 | 108.9 |
| F9-C8-F10 | 106.7 |

C[Si](C)(C)c1cccc(NS(=O)(=O)[C@H]2NC[C@H]3CCCN[C@@H]3O2)c1

| bond | length (Å) |
| --- | --- |
| C1-Si2 | 1.869 |
| Si2-C3 | 1.867 |
| Si2-C4 | 1.867 |
| Si2-C5 | 1.874 |
| C5:C6 | 1.399 |
| C6:C7 | 1.392 |
| C7:C8 | 1.388 |
| C8:C9 | 1.393 |
| C9-N10 | 1.427 |
| N10-S11 | 1.642 |
| S11=O12 | 1.431 |
| S11=O13 | 1.431 |
| S11-C14 | 1.857 |
| C14-N15 | 1.428 |
| N15-C16 | 1.466 |
| C16-C17 | 1.518 |
| C17-C18 | 1.525 |
| C18-C19 | 1.527 |
| C19-C20 | 1.529 |
| C20-N21 | 1.464 |
| N21-C22 | 1.439 |
| C22-O23 | 1.429 |
| C9:C24 | 1.390 |
| C24:C5 | 1.399 |
| O23-C14 | 1.385 |
| C22-C17 | 1.521 |
| C1-H25 | 1.091 |
| C1-H26 | 1.091 |
| C1-H27 | 1.091 |
| C3-H28 | 1.091 |
| C3-H29 | 1.090 |
| C3-H30 | 1.091 |
| C4-H31 | 1.091 |
| C4-H32 | 1.091 |
| C4-H33 | 1.091 |
| C6-H34 | 1.082 |
| C7-H35 | 1.081 |
| C8-H36 | 1.079 |
| N10-H37 | 1.010 |
| C14-H38 | 1.090 |
| N15-H39 | 1.011 |
| C16-H40 | 1.093 |
| C16-H41 | 1.090 |
| C17-H42 | 1.096 |
| C18-H43 | 1.091 |
| C18-H44 | 1.095 |
| C19-H45 | 1.091 |
| C19-H46 | 1.094 |
| C20-H47 | 1.093 |
| C20-H48 | 1.090 |
| N21-H49 | 1.016 |
| C22-H50 | 1.097 |
| C24-H51 | 1.085 |

| angle | value (degrees) |
| --- | --- |
| C1-Si2-C3 | 109.6 |
| C1-Si2-C4 | 110.0 |
| C1-Si2-C5 | 108.9 |
| C3-Si2-C4 | 110.0 |
| C3-Si2-C5 | 109.2 |
| C4-Si2-C5 | 109.2 |
| Si2-C5-C6 | 122.3 |
| Si2-C5-C24 | 119.9 |
| C6-C5-C24 | 117.7 |
| C5-C6-C7 | 121.1 |
| C6-C7-C8 | 120.5 |
| C7-C8-C9 | 119.0 |
| C8-C9-N10 | 119.6 |
| C8-C9-C24 | 120.3 |

C[Si](C)(C)c1cccc(NS(=O)(=O)[C@H]2NC[C@@H]3CCCN[C@H]3O2)c1

| bond | length (Å) |
| --- | --- |
| C1-Si2 | 1.867 |
| Si2-C3 | 1.867 |
| Si2-C4 | 1.867 |
| Si2-C5 | 1.878 |
| C5:C6 | 1.399 |
| C6:C7 | 1.392 |
| C7:C8 | 1.388 |
| C8:C9 | 1.394 |
| C9-N10 | 1.425 |
| N10-S11 | 1.643 |
| S11=O12 | 1.421 |
| S11=O13 | 1.427 |
| S11-C14 | 1.804 |
| C14-N15 | 1.437 |
| N15-C16 | 1.471 |
| C16-C17 | 1.522 |
| C17-C18 | 1.518 |
| C18-C19 | 1.546 |
| C19-C20 | 1.534 |
| C20-N21 | 1.457 |
| N21-C22 | 1.426 |
| C22-O23 | 1.442 |
| C9:C24 | 1.391 |
| C24:C5 | 1.400 |
| O23-C14 | 1.407 |
| C22-C17 | 1.520 |
| C1-H25 | 1.091 |
| C1-H26 | 1.091 |
| C1-H27 | 1.091 |
| C3-H28 | 1.091 |
| C3-H29 | 1.091 |
| C3-H30 | 1.091 |
| C4-H31 | 1.091 |
| C4-H32 | 1.091 |
| C4-H33 | 1.091 |
| C6-H34 | 1.082 |
| C7-H35 | 1.081 |
| C8-H36 | 1.082 |
| N10-H37 | 1.012 |
| C14-H38 | 1.098 |
| N15-H39 | 1.016 |
| C16-H40 | 1.089 |
| C16-H41 | 1.093 |
| C17-H42 | 1.095 |
| C18-H43 | 1.091 |
| C18-H44 | 1.092 |
| C19-H45 | 1.091 |
| C19-H46 | 1.089 |
| C20-H47 | 1.088 |
| C20-H48 | 1.096 |
| N21-H49 | 1.009 |
| C22-H50 | 1.101 |
| C24-H51 | 1.082 |

| angle | value (degrees) |
| --- | --- |
| C1-Si2-C3 | 110.3 |
| C1-Si2-C4 | 109.7 |
| C1-Si2-C5 | 109.1 |
| C3-Si2-C4 | 110.3 |
| C3-Si2-C5 | 109.2 |
| C4-Si2-C5 | 108.3 |
| Si2-C5-C6 | 122.6 |
| Si2-C5-C24 | 119.0 |
| C6-C5-C24 | 118.3 |
| C5-C6-C7 | 120.9 |
| C6-C7-C8 | 120.2 |
| C7-C8-C9 | 119.6 |
| C8-C9-N10 | 118.9 |
| C8-C9-C24 | 120.2 |

CN[C@]12CCN[C@H]1CC[C@@](C)(Br)N2

| bond | length (Å) |
| --- | --- |
| C1-N2 | 1.457 |
| N2-C3 | 1.459 |
| C3-C4 | 1.538 |
| C4-C5 | 1.525 |
| C5-N6 | 1.466 |
| N6-C7 | 1.469 |
| C7-C8 | 1.520 |
| C8-C9 | 1.525 |
| C9-C10 | 1.527 |
| C10-C11 | 1.513 |
| C10-Br12 | 2.136 |
| C10-N13 | 1.381 |
| C7-C3 | 1.573 |
| N13-C3 | 1.454 |
| C1-H14 | 1.095 |
| C1-H15 | 1.088 |
| C1-H16 | 1.088 |
| N2-H17 | 1.011 |
| C4-H18 | 1.089 |
| C4-H19 | 1.089 |
| C5-H20 | 1.093 |
| C5-H21 | 1.088 |
| N6-H22 | 1.014 |
| C7-H23 | 1.091 |
| C8-H24 | 1.091 |
| C8-H25 | 1.091 |
| C9-H26 | 1.088 |
| C9-H27 | 1.089 |
| C11-H28 | 1.092 |
| C11-H29 | 1.088 |
| C11-H30 | 1.086 |
| N13-H31 | 1.009 |

| angle | value (degrees) |
| --- | --- |
| C1-N2-C3 | 116.5 |
| N2-C3-C4 | 108.3 |
| N2-C3-C7 | 115.0 |
| N2-C3-N13 | 104.2 |
| C4-C3-C7 | 103.3 |
| C4-C3-N13 | 116.2 |
| C7-C3-N13 | 110.2 |
| C3-C4-C5 | 103.0 |
| C4-C5-N6 | 105.0 |
| C5-N6-C7 | 105.5 |
| N6-C7-C8 | 112.3 |
| N6-C7-C3 | 107.6 |
| C8-C7-C3 | 112.3 |
| C7-C8-C9 | 110.0 |

CN[C@]12CCN[C@@H]1CC[C@](C)(Br)N2

| bond | length (Å) |
| --- | --- |
| C1-N2 | 1.458 |
| N2-C3 | 1.456 |
| C3-C4 | 1.525 |
| C4-C5 | 1.558 |
| C5-N6 | 1.484 |
| N6-C7 | 1.452 |
| C7-C8 | 1.509 |
| C8-C9 | 1.530 |
| C9-C10 | 1.524 |
| C10-C11 | 1.511 |
| C10-Br12 | 2.149 |
| C10-N13 | 1.390 |
| C7-C3 | 1.536 |
| N13-C3 | 1.462 |
| C1-H14 | 1.088 |
| C1-H15 | 1.096 |
| C1-H16 | 1.087 |
| N2-H17 | 1.012 |
| C4-H18 | 1.087 |
| C4-H19 | 1.089 |
| C5-H20 | 1.089 |
| C5-H21 | 1.087 |
| N6-H22 | 1.014 |
| C7-H23 | 1.096 |
| C8-H24 | 1.089 |
| C8-H25 | 1.092 |
| C9-H26 | 1.087 |
| C9-H27 | 1.096 |
| C11-H28 | 1.088 |
| C11-H29 | 1.086 |
| C11-H30 | 1.091 |
| N13-H31 | 1.010 |

| angle | value (degrees) |
| --- | --- |
| C1-N2-C3 | 115.4 |
| N2-C3-C4 | 109.0 |
| N2-C3-C7 | 109.5 |
| N2-C3-N13 | 115.5 |
| C4-C3-C7 | 99.1 |
| C4-C3-N13 | 114.9 |
| C7-C3-N13 | 107.5 |
| C3-C4-C5 | 102.4 |
| C4-C5-N6 | 107.9 |
| C5-N6-C7 | 102.8 |
| N6-C7-C8 | 119.8 |
| N6-C7-C3 | 104.7 |
| C8-C7-C3 | 111.8 |
| C7-C8-C9 | 106.1 |

CN[C@]12CCN[C@@H]1CC[C@@](C)(Br)N2

| bond | length (Å) |
| --- | --- |
| C1-N2 | 1.452 |
| N2-C3 | 1.462 |
| C3-C4 | 1.533 |
| C4-C5 | 1.549 |
| C5-N6 | 1.484 |
| N6-C7 | 1.461 |
| C7-C8 | 1.517 |
| C8-C9 | 1.543 |
| C9-C10 | 1.519 |
| C10-C11 | 1.511 |
| C10-Br12 | 2.128 |
| C10-N13 | 1.393 |
| C7-C3 | 1.524 |
| N13-C3 | 1.448 |
| C1-H14 | 1.088 |
| C1-H15 | 1.089 |
| C1-H16 | 1.097 |
| N2-H17 | 1.013 |
| C4-H18 | 1.090 |
| C4-H19 | 1.088 |
| C5-H20 | 1.092 |
| C5-H21 | 1.089 |
| N6-H22 | 1.010 |
| C7-H23 | 1.095 |
| C8-H24 | 1.090 |
| C8-H25 | 1.089 |
| C9-H26 | 1.087 |
| C9-H27 | 1.092 |
| C11-H28 | 1.089 |
| C11-H29 | 1.092 |
| C11-H30 | 1.086 |
| N13-H31 | 1.006 |

| angle | value (degrees) |
| --- | --- |
| C1-N2-C3 | 115.2 |
| N2-C3-C4 | 113.8 |
| N2-C3-C7 | 108.1 |
| N2-C3-N13 | 108.6 |
| C4-C3-C7 | 100.0 |
| C4-C3-N13 | 115.3 |
| C7-C3-N13 | 110.6 |
| C3-C4-C5 | 102.8 |
| C4-C5-N6 | 105.4 |
| C5-N6-C7 | 104.8 |
| N6-C7-C8 | 117.7 |
| N6-C7-C3 | 100.6 |
| C8-C7-C3 | 111.7 |
| C7-C8-C9 | 109.9 |